# Calculated enthalpies of homolysis (isolated molecules, 298.15 K, some bonds left out, machine-learned potential, ±0.4 kcal/mol)

## Oc1cnncc1F

| bond | radicals formed | enthalpy of homolysis (kcal/mol) |
| --- | --- | --- |
| O-H | [O]c1cnncc1F + hydrogen atom ([H]) | 94.3 |
| C-H | Oc1cnn[c]c1F + hydrogen atom ([H]) | 109.5 |
| C-H | Oc1[c]nncc1F + hydrogen atom ([H]) | 109.7 |
| C-O | hydroxyl radical ([OH]) + Fc1[c]cnnc1 | 112.1 |
| C-F | Oc1[c]cnnc1 + fluorine atom ([F]) | 122.8 |

## Oc1cnncn1

| bond | radicals formed | enthalpy of homolysis (kcal/mol) |
| --- | --- | --- |
| O-H | [O]c1cnncn1 + hydrogen atom ([H]) | 98.3 |
| C-H | Oc1[c]nncn1 + hydrogen atom ([H]) | 109.2 |
| C-H | Oc1cnn[c]n1 + hydrogen atom ([H]) | 110.3 |
| C-O | hydroxyl radical ([OH]) + [c]1cnncn1 | 114.5 |

## Oc1cnnn1C(F)F

| bond | radicals formed | enthalpy of homolysis (kcal/mol) |
| --- | --- | --- |
| O-H | [O]c1cnnn1C(F)F + hydrogen atom ([H]) | 79.6 |
| C-N | OC1=CN=N[N]1 + F[CH]F | 83.2 |
| C-H | Oc1cnnn1[C](F)F + hydrogen atom ([H]) | 106.2 |
| C-O | hydroxyl radical ([OH]) + FC(F)n1[c]cnn1 | 116.2 |
| C-F | Oc1cnnn1[CH]F + fluorine atom ([F]) | 118.3 |
| C-H | Oc1[c]nnn1C(F)F + hydrogen atom ([H]) | 120.5 |

## Oc1cnnnc1

| bond | radicals formed | enthalpy of homolysis (kcal/mol) |
| --- | --- | --- |
| O-H | [O]c1cnnnc1 + hydrogen atom ([H]) | 94.2 |
| C-H | Oc1[c]nnnc1 + hydrogen atom ([H]) | 105.7 |
| C-O | hydroxyl radical ([OH]) + [c]1cnnnc1 | 110.3 |

## Oc1cnno1

| bond | radicals formed | enthalpy of homolysis (kcal/mol) |
| --- | --- | --- |
| O-H | [O]c1cnno1 + hydrogen atom ([H]) | 81.8 |
| C-H | Oc1[c]nno1 + hydrogen atom ([H]) | 123.1 |

## Oc1cnns1

| bond | radicals formed | enthalpy of homolysis (kcal/mol) |
| --- | --- | --- |
| O-H | [O]c1cnns1 + hydrogen atom ([H]) | 80.5 |
| C-O | hydroxyl radical ([OH]) + [c]1cnns1 | 110.8 |
| C-H | Oc1[c]nns1 + hydrogen atom ([H]) | 116.6 |

## Oc1cnon1

| bond | radicals formed | enthalpy of homolysis (kcal/mol) |
| --- | --- | --- |
| O-H | [O]c1cnon1 + hydrogen atom ([H]) | 92.9 |
| C-O | hydroxyl radical ([OH]) + [c]1cnon1 | 118.1 |
| C-H | Oc1[c]non1 + hydrogen atom ([H]) | 120.4 |